**Calculated geometry and vibrations (isolated molecules, Å, at the energy minimum)**

CS[C@@H](O)[C@H](O)C=O, C4H8O3S:

16
CS[C@@H](O)[C@H](O)C=O C4H8O3S
O 1.164 -0.779 0.137
H -1.392 -1.684 1.836
C -1.503 -1.841 -0.395
O -1.128 -0.763 1.699
H 1.535 2.227 -1.551
H 2.539 1.502 -0.267
C 0.088 0.055 -0.197
O -1.708 -2.860 0.215
C -1.223 -0.539 0.320
H 1.112 -0.906 1.092
H -2.042 0.153 0.086
H 0.065 0.106 -1.287
S 0.257 1.743 0.439
H -1.520 -1.811 -1.496
H 2.021 3.194 -0.148
C 1.735 2.200 -0.482

Harmonic vibrations (cm^-1): 62, 81, 102, 153, 176, 249, 260, 277, 337, 394, 456, 532, 705, 733, 739, 778, 858, 946, 982, 989, 1027, 1091, 1176, 1228, 1276, 1286, 1347, 1356, 1392, 1428, 1443, 1476, 1494, 1778, 2983, 3005, 3050, 3062, 3141, 3157, 3703, 3770
Zero-point energy: 326 kJ/mol
Entropy at 298.15 K (vibrations below 60 cm^-1 counted as 60): 405.0 J/(mol K)
Rotational constants (GHz): 4.022, 0.935, 0.871

C[Si](C)(C)[C@@H](O)[C@@H](O)C=O, C6H14O3Si:

24
C[Si](C)(C)[C@@H](O)[C@@H](O)C=O C6H14O3Si
C 0.828 -2.336 0.030
H 0.272 -2.136 0.957
H 0.670 2.979 0.167
C -2.251 0.229 0.136
Si -0.497 0.821 0.391
C -0.366 2.652 0.074
H -2.936 0.760 0.798
O 1.310 -1.857 -2.252
H -0.966 3.217 0.789
H -0.315 1.172 2.820
H -0.711 2.907 -0.929
H 1.815 -2.627 -1.955
H -2.583 0.401 -0.889
H -0.203 -0.545 2.468
H -2.355 -0.837 0.347
C 0.096 0.443 2.120
C 0.471 -1.504 -1.177
H 1.184 0.507 2.169
H -0.578 -1.721 -1.421
H 2.513 -0.079 -1.271
O 1.674 -3.197 -0.021
C 0.612 -0.010 -0.913
O 1.964 0.292 -0.572
H 0.355 0.470 -1.868

Harmonic vibrations (cm^-1): 25, 64, 106, 115, 128, 152, 163, 169, 195, 200, 212, 231, 263, 313, 324, 370, 433, 532, 602, 633, 682, 703, 708, 720, 731, 769, 785, 845, 863, 868, 883, 958, 1042, 1098, 1122, 1188, 1262, 1289, 1290, 1297, 1307, 1331, 1391, 1395, 1448, 1459, 1461, 1463, 1471, 1472, 1478, 1772, 2968, 2986, 3002, 3026, 3031, 3032, 3107, 3110, 3111, 3114, 3120, 3123, 3711, 3782
Zero-point energy: 514 kJ/mol
Entropy at 298.15 K (vibrations below 60 cm^-1 counted as 60): 487.6 J/(mol K)
Rotational constants (GHz): 1.697, 0.709, 0.671

C[Si](C)(C)[C@@H](O)[C@H](O)C=O, C6H14O3Si:

24
C[Si](C)(C)[C@@H](O)[C@H](O)C=O C6H14O3Si
H -0.701 -3.072 -0.110
H 1.906 -0.294 1.159
C 1.348 0.650 1.074
H 0.109 -2.201 1.191
C -0.882 -0.767 -2.431
C 0.680 0.702 -0.291
C 2.348 1.772 1.213
H -1.152 0.207 -2.843
H -2.606 0.794 -0.156
C -0.004 -2.262 0.108
H -2.089 -0.038 1.318
O 2.319 2.537 2.146
O 0.381 0.750 2.091
H 0.707 1.428 2.700
C -2.228 -0.148 0.243
H -1.680 -1.469 -2.677
H 1.464 0.584 -1.047
H 0.025 -1.104 -2.934
H 0.961 -2.536 -0.321
H -2.994 -0.905 0.070
O 0.135 2.011 -0.513
H 3.109 1.852 0.421
Si -0.635 -0.647 -0.586
H -0.520 2.155 0.176

Harmonic vibrations (cm^-1): 38, 66, 90, 135, 150, 153, 165, 178, 184, 198, 203, 231, 245, 287, 324, 363, 383, 502, 620, 660, 682, 702, 706, 710, 738, 772, 788, 852, 867, 870, 881, 949, 1021, 1069, 1149, 1193, 1256, 1273, 1287, 1288, 1295, 1342, 1387, 1404, 1437, 1458, 1463, 1464, 1470, 1473, 1482, 1774, 2975, 2987, 3026, 3027, 3028, 3030, 3107, 3107, 3111, 3113, 3116, 3128, 3710, 3806
Zero-point energy: 514 kJ/mol
Entropy at 298.15 K (vibrations below 60 cm^-1 counted as 60): 488.4 J/(mol K)
Rotational constants (GHz): 1.918, 0.673, 0.638

N#Cc1ccc([C@@H](O)[C@H](O)C=O)cc1, C10H9NO3:

23
N#Cc1ccc([C@@H](O)[C@H](O)C=O)cc1 C10H9NO3
O -1.781 3.181 -0.943
H -0.853 -2.107 0.240
H -2.319 0.244 -0.127
C -0.639 0.000 -1.438
C -1.847 0.814 -0.935
N 3.463 -1.613 3.844
H 0.607 -2.676 2.166
O -1.123 -1.171 -2.053
C 0.000 -1.490 0.480
H -0.788 2.174 0.494
H -2.795 1.925 -2.172
H -1.844 -0.895 -2.629
C -1.428 2.161 -0.399
C 2.781 -1.350 2.946
H 1.643 1.248 -0.658
H -0.096 0.618 -2.164
C 1.934 -1.021 1.836
C 0.820 -1.813 1.551
C 1.405 0.398 -0.031
H 3.099 0.688 1.261
C 0.284 -0.380 -0.314
O -2.750 0.975 -1.996
C 2.229 0.087 1.041

Harmonic vibrations (cm^-1): 41, 49, 67, 105, 135, 142, 227, 250, 301, 324, 334, 372, 408, 445, 487, 500, 512, 530, 555, 574, 654, 740, 744, 784, 836, 858, 866, 873, 974, 980, 998, 1040, 1077, 1111, 1135, 1161, 1196, 1218, 1230, 1235, 1267, 1302, 1320, 1346, 1376, 1393, 1424, 1437, 1453, 1549, 1615, 1662, 1766, 2282, 2997, 3008, 3024, 3176, 3203, 3211, 3217, 3708, 3787
Zero-point energy: 458 kJ/mol
Entropy at 298.15 K (vibrations below 60 cm^-1 counted as 60): 470.7 J/(mol K)
Rotational constants (GHz): 1.592, 0.345, 0.307

O=C[C@@H](O)[C@@H](O)B(O)O, C3H7BO5:

16
O=C[C@@H](O)[C@@H](O)B(O)O C3H7BO5
H -0.007 -1.298 -2.973
H -1.089 1.649 1.998
H 1.401 0.568 1.654
H 1.232 1.271 -0.563
C -0.662 0.898 0.291
H 1.825 -1.863 -0.207
O -0.499 1.892 1.271
O 1.426 -0.110 0.972
H -1.182 1.292 -0.591
B 0.678 -0.745 -1.247
O 1.376 -1.889 -1.059
O -1.996 -0.172 1.941
H -1.647 -1.105 0.189
C -1.500 -0.230 0.842
C 0.710 0.400 -0.150
O -0.068 -0.557 -2.367

Harmonic vibrations (cm^-1): 51, 72, 122, 130, 223, 265, 308, 322, 404, 440, 468, 521, 558, 606, 676, 694, 730, 817, 855, 962, 1022, 1047, 1066, 1120, 1135, 1193, 1265, 1298, 1336, 1348, 1393, 1447, 1458, 1465, 1775, 2977, 3002, 3012, 3712, 3802, 3808, 3856
Zero-point energy: 316 kJ/mol
Entropy at 298.15 K (vibrations below 60 cm^-1 counted as 60): 404.4 J/(mol K)
Rotational constants (GHz): 2.471, 1.074, 1.009

O=C[C@@H](O)[C@@H](O)C(F)(F)F, C4H5F3O3:

15
O=C[C@@H](O)[C@@H](O)C(F)(F)F C4H5F3O3
C 0.670 -0.435 -0.475
C -0.499 1.668 0.407
C 1.038 -1.036 0.869
H 1.510 0.186 -0.804
F -0.386 1.400 1.710
F 0.582 2.374 0.046
C -0.604 0.415 -0.442
H -1.745 -1.115 -0.498
H 0.670 -2.288 -0.939
O 1.131 -2.234 0.991
O -1.689 -0.323 0.045
H 1.245 -0.353 1.700
H -0.777 0.762 -1.464
F -1.564 2.445 0.246
O 0.419 -1.469 -1.392

Harmonic vibrations (cm^-1): 36, 79, 118, 169, 245, 266, 286, 332, 348, 379, 422, 530, 544, 583, 674, 718, 741, 829, 876, 979, 1052, 1130, 1164, 1174, 1228, 1268, 1270, 1320, 1337, 1365, 1402, 1456, 1487, 1770, 3021, 3043, 3045, 3693, 3810
Zero-point energy: 264 kJ/mol
Entropy at 298.15 K (vibrations below 60 cm^-1 counted as 60): 407.0 J/(mol K)
Rotational constants (GHz): 2.273, 0.910, 0.854